Effects of one substituent, calculated (isolated molecules, 298.15 K, from a machine-learned potential, ±3 kJ/mol):

**Bond dissociation enthalpy**

substituent: molecule, product, bond dissociation enthalpy (kJ/mol)
isopropyl: CC(C)c1ccc(Cc2ccccc2)cc1, CC(C)c1c[c]c(Cc2ccccc2)cc1 + [H], 470
acetamido: CC(=O)Nc1ccc(Cc2ccccc2)cc1, CC(=O)Nc1c[c]c(Cc2ccccc2)cc1 + [H], 471
H: c1ccc(Cc2ccccc2)cc1 (benzylbenzene), [c]1ccccc1Cc1ccccc1 + [H], 471
carbamoyl: NC(=O)c1ccc(Cc2ccccc2)cc1, NC(=O)c1c[c]c(Cc2ccccc2)cc1 + [H], 472
acetoxy: CC(=O)Oc1ccc(Cc2ccccc2)cc1, CC(=O)Oc1c[c]c(Cc2ccccc2)cc1 + [H], 472
difluoromethyl: FC(F)c1ccc(Cc2ccccc2)cc1, FC(F)c1c[c]c(Cc2ccccc2)cc1 + [H], 473
nitro: O=[N+]([O-])c1ccc(Cc2ccccc2)cc1, O=[N+]([O-])c1c[c]c(Cc2ccccc2)cc1 + [H], 474
cyano: N#Cc1ccc(Cc2ccccc2)cc1, N#Cc1c[c]c(Cc2ccccc2)cc1 + [H], 476

**Deprotonation enthalpy**

substituent: molecule, product, deprotonation enthalpy (kJ/mol)
methylsulfonyl: C#CC(O)C(=O)OCS(C)(=O)=O, C#C[C-](O)C(=O)OCS(C)(=O)=O, 1404
bromo: C#CC(O)C(=O)OCBr, C#C[C-](O)C(=O)OCBr, 1425
acetamido: C#CC(O)C(=O)OCNC(C)=O, C#C[C-](O)C(=O)OCNC(C)=O, 1437
methoxy: C#CC(O)C(=O)OCOC, C#C[C-](O)C(=O)OCOC, 1453
methylthio: C#CC(O)C(=O)OCSC, C#C[C-](O)C(=O)OCSC, 1460
amino: C#CC(O)C(=O)OCN, C#C[C-](O)C(=O)OCN, 1471
cyclopropyl: C#CC(O)C(=O)OCC1CC1, C#C[C-](O)C(=O)OCC1CC1, 1487
methyl: C#CC(O)C(=O)OCC, C#C[C-](O)C(=O)OCC, 1488

**Proton affinity**

substituent: molecule, product, proton affinity (kJ/mol)
carboxy: CC(C)CNC(=O)c1cccc(C(=O)O)c1, CC(C)CNC(=[OH+])c1cccc(C(=O)O)c1, 909
ethynyl: C#Cc1cccc(C(=O)NCC(C)C)c1, C#Cc1cccc(C(=[OH+])NCC(C)C)c1, 914
methoxycarbonyl: COC(=O)c1cccc(C(=O)NCC(C)C)c1, COC(=O)c1cccc(C(=[OH+])NCC(C)C)c1, 916
acetoxy: CC(=O)Oc1cccc(C(=O)NCC(C)C)c1, CC(=O)Oc1cccc(C(=[OH+])NCC(C)C)c1, 926
methyl: Cc1cccc(C(=O)NCC(C)C)c1, Cc1cccc(C(=[OH+])NCC(C)C)c1, 927
ethyl: CCc1cccc(C(=O)NCC(C)C)c1, CCc1cccc(C(=[OH+])NCC(C)C)c1, 928
aminomethyl: CC(C)CNC(=O)c1cccc(CN)c1, CC(C)CNC(=[OH+])c1cccc(CN)c1, 936
acetamido: CC(=O)Nc1cccc(C(=O)NCC(C)C)c1, CC(=O)Nc1cccc(C(=[OH+])NCC(C)C)c1, 937